**Calculated bonds broken and formed (isolated molecules, 298.15 K, bond dissociation enthalpies in kcal/mol, ±0.6 kcal/mol)**

NC(C(=O)NCCl)c1ccccc1 + ammonia (N) → NC(=O)NCCl + aminomethylbenzene (NCc1ccccc1); broken C-C in NC(C(=O)NCCl)c1ccccc1 72.2, N-H in ammonia (N) 107.2; formed C-N in NC(=O)NCCl 98.7, C-H in aminomethylbenzene (NCc1ccccc1) 80.2; ΔH 179.4 - 178.9 = 0.5 kcal/mol

N#CCC(=O)c1cccc(C(=O)O)c1 + methane (C) → Cc1cccc(C(=O)O)c1 + N#CCC=O; broken C-C in N#CCC(=O)c1cccc(C(=O)O)c1 99.5, C-H in methane (C) 104.7; formed C-C in Cc1cccc(C(=O)O)c1 103.7, C-H in N#CCC=O 90.8; ΔH 204.2 - 194.5 = 9.7 kcal/mol

CSCCC=O + ammonia (N) → formamide (NC=O) + CCSC; broken C-C in CSCCC=O 82.3, N-H in ammonia (N) 107.2; formed C-N in formamide (NC=O) 99.4, C-H in CCSC 100.4; ΔH 189.5 - 199.8 = -10.3 kcal/mol